Effects of one substituent (computed, gas phase, 298.15 K, from a machine-learned potential, ±0.6 kcal/mol)

Bond dissociation enthalpy:

| substituent | molecule | product | bond dissociation enthalpy (kcal/mol) |
| --- | --- | --- | --- |
| methoxycarbonyl | COC(=O)COC(=O)NCC1CC1 | COC(=O)C[O] + O=[C]NCC1CC1 | 101.4 |
| mercapto | O=C(NCC1CC1)OCS | O=[C]NCC1CC1 + [O]CS | 99.1 |
| acetoxy | CC(=O)OCOC(=O)NCC1CC1 | CC(=O)OC[O] + O=[C]NCC1CC1 | 96.6 |
| carbamoyl | NC(=O)COC(=O)NCC1CC1 | NC(=O)C[O] + O=[C]NCC1CC1 | 97.9 |
| isopropyl | CC(C)COC(=O)NCC1CC1 | CC(C)C[O] + O=[C]NCC1CC1 | 99.1 |
| trifluoromethyl | O=C(NCC1CC1)OCC(F)(F)F | O=[C]NCC1CC1 + [O]CC(F)(F)F | 99.7 |
| acetyl | CC(=O)COC(=O)NCC1CC1 | CC(=O)C[O] + O=[C]NCC1CC1 | 98.8 |
| aminomethyl | NCCOC(=O)NCC1CC1 | NCC[O] + O=[C]NCC1CC1 | 99.2 |
| acetamido | CC(=O)NCOC(=O)NCC1CC1 | CC(=O)NC[O] + O=[C]NCC1CC1 | 101.1 |
| cyano | N#CCOC(=O)NCC1CC1 | N#CC[O] + O=[C]NCC1CC1 | 100.1 |
| benzyl | O=C(NCC1CC1)OCCc1ccccc1 | O=[C]NCC1CC1 + [O]CCc1ccccc1 | 100.1 |
| nitro | O=C(NCC1CC1)OC[N+](=O)[O-] | O=[C]NCC1CC1 + [O]C[N+](=O)[O-] | 99.8 |
| chloro | O=C(NCC1CC1)OCCl | O=[C]NCC1CC1 + [O]CCl | 94.9 |
| methylthio | CSCOC(=O)NCC1CC1 | CSC[O] + O=[C]NCC1CC1 | 96.6 |
| tert-butyl | CC(C)(C)COC(=O)NCC1CC1 | CC(C)(C)C[O] + O=[C]NCC1CC1 | 98.7 |
| formyl | O=CCOC(=O)NCC1CC1 | [O]CC=O + O=[C]NCC1CC1 | 99.6 |
| hydroxy | O=C(NCC1CC1)OCO | O=[C]NCC1CC1 + [O]CO | 99.2 |
| bromo | O=C(NCC1CC1)OCBr | O=[C]NCC1CC1 + [O]CBr | 96.7 |
| ethyl | CCCOC(=O)NCC1CC1 | CCC[O] + O=[C]NCC1CC1 | 99.2 |
| hydroxymethyl | O=C(NCC1CC1)OCCO | O=[C]NCC1CC1 + [O]CCO | 100.0 |
| methyl | CCOC(=O)NCC1CC1 | CC[O] + O=[C]NCC1CC1 | 99.2 |
| phenyl | O=C(NCC1CC1)OCc1ccccc1 | O=[C]NCC1CC1 + [O]Cc1ccccc1 | 99.5 |
| vinyl | C=CCOC(=O)NCC1CC1 | C=CC[O] + O=[C]NCC1CC1 | 99.3 |
| cyclopropyl | O=C(NCC1CC1)OCC1CC1 | O=[C]NCC1CC1 + [O]CC1CC1 | 99.0 |
| amino | NCOC(=O)NCC1CC1 | NC[O] + O=[C]NCC1CC1 | 98.4 |
| carboxy | O=C(O)COC(=O)NCC1CC1 | [O]CC(=O)O + O=[C]NCC1CC1 | 100.7 |
| dimethylamino | CN(C)COC(=O)NCC1CC1 | CN(C)C[O] + O=[C]NCC1CC1 | 99.4 |
| fluoro | O=C(NCC1CC1)OCF | O=[C]NCC1CC1 + [O]CF | 93.2 |
| methylsulfonyl | CS(=O)(=O)COC(=O)NCC1CC1 | CS(=O)(=O)C[O] + O=[C]NCC1CC1 | 100.6 |
| H | COC(=O)NCC1CC1 | C[O] + O=[C]NCC1CC1 | 99.3 |
| methoxy | COCOC(=O)NCC1CC1 | COC[O] + O=[C]NCC1CC1 | 96.6 |
| ethynyl | C#CCOC(=O)NCC1CC1 | C#CC[O] + O=[C]NCC1CC1 | 99.3 |

| substituent | molecule | product | bond dissociation enthalpy (kcal/mol) |
| --- | --- | --- | --- |
| methoxy | COCC(O)CS(C)(=O)=O | COC[CH]O + [CH2]S(C)(=O)=O | 91.0 |
| cyano | CS(=O)(=O)CC(O)CC#N | [CH2]S(C)(=O)=O + N#CC[CH]O | 92.5 |
| trifluoromethyl | CS(=O)(=O)CC(O)CC(F)(F)F | [CH2]S(C)(=O)=O + O[CH]CC(F)(F)F | 90.6 |
| cyclopropyl | CS(=O)(=O)CC(O)CC1CC1 | [CH2]S(C)(=O)=O + O[CH]CC1CC1 | 91.2 |
| acetoxy | CC(=O)OCC(O)CS(C)(=O)=O | CC(=O)OC[CH]O + [CH2]S(C)(=O)=O | 86.8 |
| amino | CS(=O)(=O)CC(O)CN | [CH2]S(C)(=O)=O + NC[CH]O | 90.2 |
| nitroamino | CS(=O)(=O)CC(O)CN[N+](=O)[O-] | [CH2]S(C)(=O)=O + O=[N+]([O-])NC[CH]O | 91.5 |
| methylthio | CSCC(O)CS(C)(=O)=O | CSC[CH]O + [CH2]S(C)(=O)=O | 89.5 |
| methoxycarbonyl | COC(=O)CC(O)CS(C)(=O)=O | COC(=O)C[CH]O + [CH2]S(C)(=O)=O | 90.6 |
| nitro | CS(=O)(=O)CC(O)C[N+](=O)[O-] | [CH2]S(C)(=O)=O + O=[N+]([O-])C[CH]O | 88.4 |
| carboxy | CS(=O)(=O)CC(O)CC(=O)O | [CH2]S(C)(=O)=O + O=C(O)C[CH]O | 90.7 |
| acetyl | CC(=O)CC(O)CS(C)(=O)=O | CC(=O)C[CH]O + [CH2]S(C)(=O)=O | 90.7 |
| vinyl | C=CCC(O)CS(C)(=O)=O | C=CC[CH]O + [CH2]S(C)(=O)=O | 91.0 |
| methyl | CCC(O)CS(C)(=O)=O | CC[CH]O + [CH2]S(C)(=O)=O | 92.1 |
| H | CC(O)CS(C)(=O)=O | C[CH]O + [CH2]S(C)(=O)=O | 91.4 |
| nitrooxy | CS(=O)(=O)CC(O)CO[N+](=O)[O-] | [CH2]S(C)(=O)=O + O=[N+]([O-])OC[CH]O | 88.2 |
| mercapto | CS(=O)(=O)CC(O)CS | [CH2]S(C)(=O)=O + O[CH]CS | 89.7 |
| fluoro | CS(=O)(=O)CC(O)CF | [CH2]S(C)(=O)=O + O[CH]CF | 90.6 |
| ethyl | CCCC(O)CS(C)(=O)=O | CCC[CH]O + [CH2]S(C)(=O)=O | 91.3 |
| phenyl | CS(=O)(=O)CC(O)Cc1ccccc1 | [CH2]S(C)(=O)=O + O[CH]Cc1ccccc1 | 92.2 |
| hydroperoxy | CS(=O)(=O)CC(O)COO | [CH2]S(C)(=O)=O + O[CH]COO | 90.9 |
| chloro | CS(=O)(=O)CC(O)CCl | [CH2]S(C)(=O)=O + O[CH]CCl | 89.7 |
| carbamoyl | CS(=O)(=O)CC(O)CC(N)=O | [CH2]S(C)(=O)=O + NC(=O)C[CH]O | 91.3 |
| benzyl | CS(=O)(=O)CC(O)CCc1ccccc1 | [CH2]S(C)(=O)=O + O[CH]CCc1ccccc1 | 91.9 |
| dimethylamino | CN(C)CC(O)CS(C)(=O)=O | CN(C)C[CH]O + [CH2]S(C)(=O)=O | 90.0 |
| aminomethyl | CS(=O)(=O)CC(O)CCN | [CH2]S(C)(=O)=O + NCC[CH]O | 89.9 |
| hydroxymethyl | CS(=O)(=O)CC(O)CCO | [CH2]S(C)(=O)=O + O[CH]CCO | 90.0 |
| hydroxy | CS(=O)(=O)CC(O)CO | [CH2]S(C)(=O)=O + O[CH]CO | 91.2 |
| tert-butyl | CC(C)(C)CC(O)CS(C)(=O)=O | CC(C)(C)C[CH]O + [CH2]S(C)(=O)=O | 90.6 |
| formyl | CS(=O)(=O)CC(O)CC=O | [CH2]S(C)(=O)=O + O=CC[CH]O | 90.9 |
| acetamido | CC(=O)NCC(O)CS(C)(=O)=O | CC(=O)NC[CH]O + [CH2]S(C)(=O)=O | 91.1 |
| bromo | CS(=O)(=O)CC(O)CBr | [CH2]S(C)(=O)=O + O[CH]CBr | 87.3 |
| methylsulfonyl | CS(=O)(=O)CC(O)CS(C)(=O)=O | [CH2]S(C)(=O)=O + CS(=O)(=O)C[CH]O | 87.7 |
| ethynyl | C#CCC(O)CS(C)(=O)=O | C#CC[CH]O + [CH2]S(C)(=O)=O | 92.3 |
| isopropyl | CC(C)CC(O)CS(C)(=O)=O | CC(C)C[CH]O + [CH2]S(C)(=O)=O | 91.9 |

Proton affinity:

| substituent | molecule | product | proton affinity (kcal/mol) |
| --- | --- | --- | --- |
| benzyl | CS(=O)(=O)COC(=O)CCc1ccccc1 | CS(=O)(=O)COC(=[OH+])CCc1ccccc1 | 201.1 |
| tert-butyl | CC(C)(C)CC(=O)OCS(C)(=O)=O | CC(C)(C)CC(=[OH+])OCS(C)(=O)=O | 199.8 |
| methoxy | COCC(=O)OCS(C)(=O)=O | COCC(=[OH+])OCS(C)(=O)=O | 197.9 |
| cyclopropyl | CS(=O)(=O)COC(=O)CC1CC1 | CS(=O)(=O)COC(=[OH+])CC1CC1 | 198.7 |
| sulfooxy | CS(=O)(=O)COC(=O)COS(=O)(=O)O | CS(=O)(=O)COC(=[OH+])COS(=O)(=O)O | 189.5 |
| ethyl | CCCC(=O)OCS(C)(=O)=O | CCCC(=[OH+])OCS(C)(=O)=O | 199.0 |
| bromo | CS(=O)(=O)COC(=O)CBr | CS(=O)(=O)COC(=[OH+])CBr | 193.2 |
| methylthio | CSCC(=O)OCS(C)(=O)=O | CSCC(=[OH+])OCS(C)(=O)=O | 197.9 |
| ethynyl | C#CCC(=O)OCS(C)(=O)=O | C#CCC(=[OH+])OCS(C)(=O)=O | 194.5 |
| H | CC(=O)OCS(C)(=O)=O | CC(=[OH+])OCS(C)(=O)=O | 196.6 |
| nitro | CS(=O)(=O)COC(=O)C[N+](=O)[O-] | CS(=O)(=O)COC(=[OH+])C[N+](=O)[O-] | 188.5 |
| formyl | CS(=O)(=O)COC(=O)CC=O | CS(=O)(=O)COC(=[OH+])CC=O | 197.5 |
| vinyl | C=CCC(=O)OCS(C)(=O)=O | C=CCC(=[OH+])OCS(C)(=O)=O | 197.2 |
| dimethylamino | CN(C)CC(=O)OCS(C)(=O)=O | CN(C)CC(=[OH+])OCS(C)(=O)=O | 198.5 |
| trifluoromethyl | CS(=O)(=O)COC(=O)CC(F)(F)F | CS(=O)(=O)COC(=[OH+])CC(F)(F)F | 190.2 |
| hydroxymethyl | CS(=O)(=O)COC(=O)CCO | CS(=O)(=O)COC(=[OH+])CCO | 201.9 |
| cyano | CS(=O)(=O)COC(=O)CC#N | CS(=O)(=O)COC(=[OH+])CC#N | 186.8 |
| acetyl | CC(=O)CC(=O)OCS(C)(=O)=O | CC(=O)CC(=[OH+])OCS(C)(=O)=O | 203.6 |
| carboxy | CS(=O)(=O)COC(=O)CC(=O)O | CS(=O)(=O)COC(=[OH+])CC(=O)O | 200.2 |
| hydroxy | CS(=O)(=O)COC(=O)CO | CS(=O)(=O)COC(=[OH+])CO | 194.8 |
| methyl | CCC(=O)OCS(C)(=O)=O | CCC(=[OH+])OCS(C)(=O)=O | 197.5 |
| methoxycarbonyl | COC(=O)CC(=O)OCS(C)(=O)=O | COC(=O)CC(=[OH+])OCS(C)(=O)=O | 204.5 |
| fluoro | CS(=O)(=O)COC(=O)CF | CS(=O)(=O)COC(=[OH+])CF | 190.6 |
| phenyl | CS(=O)(=O)COC(=O)Cc1ccccc1 | CS(=O)(=O)COC(=[OH+])Cc1ccccc1 | 198.8 |
| acetoxy | CC(=O)OCC(=O)OCS(C)(=O)=O | CC(=O)OCC(=[OH+])OCS(C)(=O)=O | 197.8 |
| difluoromethyl | CS(=O)(=O)COC(=O)CC(F)F | CS(=O)(=O)COC(=[OH+])CC(F)F | 192.7 |
| mercapto | CS(=O)(=O)COC(=O)CS | CS(=O)(=O)COC(=[OH+])CS | 195.1 |
| chloro | CS(=O)(=O)COC(=O)CCl | CS(=O)(=O)COC(=[OH+])CCl | 191.8 |
| methylsulfonyl | CS(=O)(=O)COC(=O)CS(C)(=O)=O | CS(=O)(=O)COC(=[OH+])CS(C)(=O)=O | 193.8 |
| isopropyl | CC(C)CC(=O)OCS(C)(=O)=O | CC(C)CC(=[OH+])OCS(C)(=O)=O | 199.8 |
| amino | CS(=O)(=O)COC(=O)CN | CS(=O)(=O)COC(=[OH+])CN | 204.0 |